Conformers of C#CCN(C)/C=C/c1ccc(F)cc1 (calculated, isolated molecules, atoms numbered as in the SMILES, hydrogens last, from a machine-learned potential, ±0.4 kJ/mol)

conformer: shape | energy above the lowest (kJ/mol)
1: C2-C3-N4-C5 -65°; C3-N4-C6-C7 -147°; C6-C7-C8-C9 22° | 0.0
2: C2-C3-N4-C5 -69°; C3-N4-C6-C7 5°; C6-C7-C8-C9 -25° | 1.1
3: C2-C3-N4-C5 66°; C3-N4-C6-C7 149°; C6-C7-C8-C9 -162° | 1.3